Calculated reaction thermochemistry (isolated molecules, 298.15 K, from a machine-learned potential, ±3 kJ/mol)

{"reaction": "Cc1ccc(C=CBr)cc1 + FC(F)F ⇌ FC(F)(F)c1ccc(C=CBr)cc1 + C", "reaction_enthalpy_kj_per_mol": -20.7, "delta_g_kj_per_mol": -9.9, "log10_k": 1.7}
{"reaction": "O=[N+]([O-])c1cc(C=CBr)ccc1C(F)(F)F + O ⇌ FC(F)(F)c1ccc(C=CBr)cc1 + O[N+](=O)[O-]", "reaction_enthalpy_kj_per_mol": 90.6, "delta_g_kj_per_mol": 83.2, "log10_k": -14.6}
{"reaction": "FC(F)(F)c1ccc(CCBr)cc1 ⇌ FC(F)(F)c1ccc(C=CBr)cc1 + [H][H]", "reaction_enthalpy_kj_per_mol": 123.2, "delta_g_kj_per_mol": 86.6, "log10_k": -15.2}
{"reaction": "FC(F)(F)c1ccc(C=CCl)cc1 + Br ⇌ FC(F)(F)c1ccc(C=CBr)cc1 + Cl", "reaction_enthalpy_kj_per_mol": -5.0, "delta_g_kj_per_mol": -4.8, "log10_k": 0.8}
{"reaction": "FC(F)(F)c1ccc(CC(Cl)Br)cc1 ⇌ FC(F)(F)c1ccc(C=CBr)cc1 + Cl", "reaction_enthalpy_kj_per_mol": 48.7, "delta_g_kj_per_mol": 1.4, "log10_k": -0.2}
{"reaction": "FC(F)(F)c1ccc(C(Cl)CBr)cc1 ⇌ FC(F)(F)c1ccc(C=CBr)cc1 + Cl", "reaction_enthalpy_kj_per_mol": 57.3, "delta_g_kj_per_mol": 9.8, "log10_k": -1.7}
{"reaction": "OC(Br)Cc1ccc(C(F)(F)F)cc1 ⇌ FC(F)(F)c1ccc(C=CBr)cc1 + O", "reaction_enthalpy_kj_per_mol": 54.1, "delta_g_kj_per_mol": 3.6, "log10_k": -0.6}
{"reaction": "FC(F)(F)c1ccc(C(Br)CBr)cc1 ⇌ FC(F)(F)c1ccc(C=CBr)cc1 + Br", "reaction_enthalpy_kj_per_mol": 67.8, "delta_g_kj_per_mol": 20.0, "log10_k": -3.5}
{"reaction": "CC(=O)C(O)C(O)CCl ⇌ CC(=O)C=C(O)CCl + O", "reaction_enthalpy_kj_per_mol": -3.4, "delta_g_kj_per_mol": -52.3, "log10_k": 9.2}
{"reaction": "C=C(O)CCl + CC(C)=O ⇌ CC(=O)C=C(O)CCl + C", "reaction_enthalpy_kj_per_mol": -63.3, "delta_g_kj_per_mol": -52.2, "log10_k": 9.1}
{"reaction": "CC(O)(O)C=C(O)CCl ⇌ CC(=O)C=C(O)CCl + O", "reaction_enthalpy_kj_per_mol": -17.7, "delta_g_kj_per_mol": -66.5, "log10_k": 11.6}
{"reaction": "CC(C=C(O)CCl)=NO + O ⇌ CC(=O)C=C(O)CCl + NO", "reaction_enthalpy_kj_per_mol": 31.4, "delta_g_kj_per_mol": 25.0, "log10_k": -4.4}
{"reaction": "CC(=O)C1CC=CCC1(O)CCl ⇌ CC(=O)C=C(O)CCl + C=CC=C", "reaction_enthalpy_kj_per_mol": 125.6, "delta_g_kj_per_mol": 61.2, "log10_k": -10.7}
{"reaction": "CC(O)(C#N)C=C(O)CCl ⇌ CC(=O)C=C(O)CCl + C#N", "reaction_enthalpy_kj_per_mol": -8.2, "delta_g_kj_per_mol": -55.1, "log10_k": 9.7}
{"reaction": "CC(=O)CC(O)CCl ⇌ CC(=O)C=C(O)CCl + [H][H]", "reaction_enthalpy_kj_per_mol": 70.3, "delta_g_kj_per_mol": 35.2, "log10_k": -6.2}
{"reaction": "CC(=O)C(Br)C(O)(Br)CCl ⇌ CC(=O)C=C(O)CCl + BrBr", "reaction_enthalpy_kj_per_mol": 47.0, "delta_g_kj_per_mol": -2.4, "log10_k": 0.4}
{"reaction": "NCc1ccc(CCl)c(Cl)c1 + Cl ⇌ NCc1ccc(CCl)cc1 + ClCl", "reaction_enthalpy_kj_per_mol": 122.9, "delta_g_kj_per_mol": 119.7, "log10_k": -21.0}
{"reaction": "NCc1ccc(C(Cl)Cl)cc1 + Cl ⇌ NCc1ccc(CCl)cc1 + ClCl", "reaction_enthalpy_kj_per_mol": 109.4, "delta_g_kj_per_mol": 106.0, "log10_k": -18.6}
{"reaction": "NCc1ccc(CO)cc1 + Cl ⇌ NCc1ccc(CCl)cc1 + O", "reaction_enthalpy_kj_per_mol": -25.6, "delta_g_kj_per_mol": -27.2, "log10_k": 4.8}
{"reaction": "NCc1ccc(CCl)c([N+](=O)[O-])c1 + O ⇌ NCc1ccc(CCl)cc1 + O[N+](=O)[O-]", "reaction_enthalpy_kj_per_mol": 114.8, "delta_g_kj_per_mol": 107.4, "log10_k": -18.8}
{"reaction": "NCc1ccc(CCl)cc1Cl + Cl ⇌ NCc1ccc(CCl)cc1 + ClCl", "reaction_enthalpy_kj_per_mol": 125.1, "delta_g_kj_per_mol": 121.3, "log10_k": -21.2}
{"reaction": "NCc1ccc(CCl)cc1[N+](=O)[O-] + O ⇌ NCc1ccc(CCl)cc1 + O[N+](=O)[O-]", "reaction_enthalpy_kj_per_mol": 117.0, "delta_g_kj_per_mol": 108.8, "log10_k": -19.1}
{"reaction": "CN + Cc1ccc(CCl)cc1 ⇌ NCc1ccc(CCl)cc1 + C", "reaction_enthalpy_kj_per_mol": -16.6, "delta_g_kj_per_mol": -6.3, "log10_k": 1.1}
{"reaction": "CCl + Cc1ccc(CN)cc1 ⇌ NCc1ccc(CCl)cc1 + C", "reaction_enthalpy_kj_per_mol": -14.1, "delta_g_kj_per_mol": -6.2, "log10_k": 1.1}
{"reaction": "CC(=O)CN1CCCC1Br ⇌ CC(=O)CN1C=CCC1 + Br", "reaction_enthalpy_kj_per_mol": 88.2, "delta_g_kj_per_mol": 44.2, "log10_k": -7.7}
{"reaction": "CC(O)(O)CN1C=CCC1 ⇌ CC(=O)CN1C=CCC1 + O", "reaction_enthalpy_kj_per_mol": 37.4, "delta_g_kj_per_mol": -14.5, "log10_k": 2.5}
{"reaction": "CC(O)CN1C=CCC1 ⇌ CC(=O)CN1C=CCC1 + [H][H]", "reaction_enthalpy_kj_per_mol": 69.6, "delta_g_kj_per_mol": 30.0, "log10_k": -5.3}
{"reaction": "CC(=O)CN1C=CC(Cl)C1 + Cl ⇌ CC(=O)CN1C=CCC1 + ClCl", "reaction_enthalpy_kj_per_mol": 131.7, "delta_g_kj_per_mol": 129.3, "log10_k": -22.7}
{"reaction": "CC(=O)CN1CCC(O)C1 ⇌ CC(=O)CN1C=CCC1 + O", "reaction_enthalpy_kj_per_mol": 35.0, "delta_g_kj_per_mol": -16.2, "log10_k": 2.8}
{"reaction": "COC(C)(O)CN1C=CCC1 ⇌ CC(=O)CN1C=CCC1 + CO", "reaction_enthalpy_kj_per_mol": 51.5, "delta_g_kj_per_mol": -6.5, "log10_k": 1.1}
{"reaction": "CC(=O)CN1CCCC1O ⇌ CC(=O)CN1C=CCC1 + O", "reaction_enthalpy_kj_per_mol": 56.2, "delta_g_kj_per_mol": 7.1, "log10_k": -1.2}
{"reaction": "CC(C)=O + CN1C=CCC1 ⇌ CC(=O)CN1C=CCC1 + C", "reaction_enthalpy_kj_per_mol": -10.8, "delta_g_kj_per_mol": -2.0, "log10_k": 0.3}
{"reaction": "COC(=O)C1COC(=O)C1Cl + Cl ⇌ COC(=O)C1COC(=O)C1 + ClCl", "reaction_enthalpy_kj_per_mol": 104.7, "delta_g_kj_per_mol": 101.8, "log10_k": -17.8}
{"reaction": "COC(=O)C1CC(=O)OC1Cl + Cl ⇌ COC(=O)C1COC(=O)C1 + ClCl", "reaction_enthalpy_kj_per_mol": 129.3, "delta_g_kj_per_mol": 126.1, "log10_k": -22.1}
{"reaction": "CC1COC(=O)C1 + COC=O ⇌ COC(=O)C1COC(=O)C1 + C", "reaction_enthalpy_kj_per_mol": -30.8, "delta_g_kj_per_mol": -23.0, "log10_k": 4.0}
{"reaction": "CO + O=C1CC(C(=O)O)CO1 ⇌ COC(=O)C1COC(=O)C1 + O", "reaction_enthalpy_kj_per_mol": -22.5, "delta_g_kj_per_mol": -17.2, "log10_k": 3.0}
{"reaction": "CC(C)CC1CC1 + CS ⇌ CC(CS)CC1CC1 + C", "reaction_enthalpy_kj_per_mol": -17.2, "delta_g_kj_per_mol": -6.6, "log10_k": 1.2}
{"reaction": "CC(C)CC(C)CS ⇌ CC(CS)CC1CC1 + [H][H]", "reaction_enthalpy_kj_per_mol": 154.8, "delta_g_kj_per_mol": 121.5, "log10_k": -21.3}
{"reaction": "CC(CS)CC1CC1Cl + Cl ⇌ CC(CS)CC1CC1 + ClCl", "reaction_enthalpy_kj_per_mol": 118.0, "delta_g_kj_per_mol": 116.1, "log10_k": -20.3}
{"reaction": "CC(CS)CC1(Cl)CC1 + Cl ⇌ CC(CS)CC1CC1 + ClCl", "reaction_enthalpy_kj_per_mol": 125.6, "delta_g_kj_per_mol": 122.1, "log10_k": -21.4}
{"reaction": "CCCCC(C)CS ⇌ CC(CS)CC1CC1 + [H][H]", "reaction_enthalpy_kj_per_mol": 148.2, "delta_g_kj_per_mol": 117.4, "log10_k": -20.6}
{"reaction": "C#Cc1ccnc(C(O)Cl)n1 + Cl ⇌ C#Cc1ccnc(CO)n1 + ClCl", "reaction_enthalpy_kj_per_mol": 133.5, "delta_g_kj_per_mol": 129.4, "log10_k": -22.7}
{"reaction": "C#Cc1cc([N+](=O)[O-])nc(CO)n1 + O ⇌ C#Cc1ccnc(CO)n1 + O[N+](=O)[O-]", "reaction_enthalpy_kj_per_mol": 106.4, "delta_g_kj_per_mol": 101.1, "log10_k": -17.7}
{"reaction": "C#Cc1ccnc(C)n1 + CO ⇌ C#Cc1ccnc(CO)n1 + C", "reaction_enthalpy_kj_per_mol": -25.6, "delta_g_kj_per_mol": -14.9, "log10_k": 2.6}
{"reaction": "C#Cc1cc(Cl)nc(CO)n1 + Cl ⇌ C#Cc1ccnc(CO)n1 + ClCl", "reaction_enthalpy_kj_per_mol": 126.7, "delta_g_kj_per_mol": 124.6, "log10_k": -21.8}
{"reaction": "C#Cc1nc(CO)ncc1[N+](=O)[O-] + O ⇌ C#Cc1ccnc(CO)n1 + O[N+](=O)[O-]", "reaction_enthalpy_kj_per_mol": 90.3, "delta_g_kj_per_mol": 84.6, "log10_k": -14.8}
{"reaction": "C#Cc1nc(CO)ncc1Cl + Cl ⇌ C#Cc1ccnc(CO)n1 + ClCl", "reaction_enthalpy_kj_per_mol": 110.6, "delta_g_kj_per_mol": 108.4, "log10_k": -19.0}
{"reaction": "C=Cc1ccnc(CO)n1 ⇌ C#Cc1ccnc(CO)n1 + [H][H]", "reaction_enthalpy_kj_per_mol": 188.9, "delta_g_kj_per_mol": 151.2, "log10_k": -26.5}
{"reaction": "ClCOc1cnc(Cl)nc1 + Cl ⇌ COc1cnc(Cl)nc1 + ClCl", "reaction_enthalpy_kj_per_mol": 121.5, "delta_g_kj_per_mol": 118.6, "log10_k": -20.8}
{"reaction": "COc1cnc(Cl)nc1Cl + Cl ⇌ COc1cnc(Cl)nc1 + ClCl", "reaction_enthalpy_kj_per_mol": 121.2, "delta_g_kj_per_mol": 118.9, "log10_k": -20.8}
{"reaction": "COc1cnc(Cl)nc1[N+](=O)[O-] + O ⇌ COc1cnc(Cl)nc1 + O[N+](=O)[O-]", "reaction_enthalpy_kj_per_mol": 91.7, "delta_g_kj_per_mol": 87.7, "log10_k": -15.4}
{"reaction": "Nc1cnc(Cl)cc1Cl + Cl ⇌ Nc1cnccc1Cl + ClCl", "reaction_enthalpy_kj_per_mol": 124.4, "delta_g_kj_per_mol": 122.5, "log10_k": -21.5}
{"reaction": "Nc1cncc([N+](=O)[O-])c1Cl + O ⇌ Nc1cnccc1Cl + O[N+](=O)[O-]", "reaction_enthalpy_kj_per_mol": 92.9, "delta_g_kj_per_mol": 87.6, "log10_k": -15.4}
{"reaction": "Nc1cncc(Cl)c1Cl + Cl ⇌ Nc1cnccc1Cl + ClCl", "reaction_enthalpy_kj_per_mol": 112.5, "delta_g_kj_per_mol": 110.3, "log10_k": -19.3}
{"reaction": "Nc1c(Cl)ccnc1[N+](=O)[O-] + O ⇌ Nc1cnccc1Cl + O[N+](=O)[O-]", "reaction_enthalpy_kj_per_mol": 124.2, "delta_g_kj_per_mol": 118.0, "log10_k": -20.7}
{"reaction": "CC + CC(C)C1(S(N)(=O)=O)CCC(N(C)C)C1 ⇌ CN(C)C1CCC(C(C)(C)C)(S(N)(=O)=O)C1 + C", "reaction_enthalpy_kj_per_mol": -7.9, "delta_g_kj_per_mol": -1.9, "log10_k": 0.3}
{"reaction": "CN(C)C1CCC(C(C)(C)C)(S(N)(=O)=O)C1Cl + Cl ⇌ CN(C)C1CCC(C(C)(C)C)(S(N)(=O)=O)C1 + ClCl", "reaction_enthalpy_kj_per_mol": 103.0, "delta_g_kj_per_mol": 97.7, "log10_k": -17.1}
{"reaction": "CN(CCl)C1CCC(C(C)(C)C)(S(N)(=O)=O)C1 + Cl ⇌ CN(C)C1CCC(C(C)(C)C)(S(N)(=O)=O)C1 + ClCl", "reaction_enthalpy_kj_per_mol": 147.1, "delta_g_kj_per_mol": 143.4, "log10_k": -25.1}
{"reaction": "COC(=O)c1cc(F)cc(C(O)Cl)c1 + Cl ⇌ COC(=O)c1cc(F)cc(CO)c1 + ClCl", "reaction_enthalpy_kj_per_mol": 136.0, "delta_g_kj_per_mol": 131.9, "log10_k": -23.1}
{"reaction": "COC=O + Cc1cc(F)cc(CO)c1 ⇌ COC(=O)c1cc(F)cc(CO)c1 + C", "reaction_enthalpy_kj_per_mol": -39.2, "delta_g_kj_per_mol": -26.8, "log10_k": 4.7}
{"reaction": "COC(=O)c1cc(F)cc(C=O)c1 + [H][H] ⇌ COC(=O)c1cc(F)cc(CO)c1", "reaction_enthalpy_kj_per_mol": -62.0, "delta_g_kj_per_mol": -26.9, "log10_k": 4.7}
{"reaction": "COC(=O)c1cc(F)c(Cl)c(CO)c1 + Cl ⇌ COC(=O)c1cc(F)cc(CO)c1 + ClCl", "reaction_enthalpy_kj_per_mol": 111.7, "delta_g_kj_per_mol": 107.9, "log10_k": -18.9}
{"reaction": "COC(=O)c1cc(F)cc(CO)c1Cl + Cl ⇌ COC(=O)c1cc(F)cc(CO)c1 + ClCl", "reaction_enthalpy_kj_per_mol": 99.1, "delta_g_kj_per_mol": 95.5, "log10_k": -16.7}
{"reaction": "CO + O=C(O)c1cc(F)cc(CO)c1 ⇌ COC(=O)c1cc(F)cc(CO)c1 + O", "reaction_enthalpy_kj_per_mol": -21.5, "delta_g_kj_per_mol": -16.2, "log10_k": 2.8}
{"reaction": "CO + COC(=O)c1cc(C)cc(F)c1 ⇌ COC(=O)c1cc(F)cc(CO)c1 + C", "reaction_enthalpy_kj_per_mol": -18.5, "delta_g_kj_per_mol": -8.0, "log10_k": 1.4}
{"reaction": "COC(=O)c1cc(F)c([N+](=O)[O-])c(CO)c1 + O ⇌ COC(=O)c1cc(F)cc(CO)c1 + O[N+](=O)[O-]", "reaction_enthalpy_kj_per_mol": 95.3, "delta_g_kj_per_mol": 86.8, "log10_k": -15.2}
{"reaction": "CCOC(=O)c1cccc(Br)c1Cl + Cl ⇌ CCOC(=O)c1cccc(Br)c1 + ClCl", "reaction_enthalpy_kj_per_mol": 90.6, "delta_g_kj_per_mol": 88.1, "log10_k": -15.4}
{"reaction": "CC(Cl)OC(=O)c1cccc(Br)c1 + Cl ⇌ CCOC(=O)c1cccc(Br)c1 + ClCl", "reaction_enthalpy_kj_per_mol": 126.3, "delta_g_kj_per_mol": 121.5, "log10_k": -21.3}
{"reaction": "CCOC(=O)c1cc(Br)cc([N+](=O)[O-])c1 + O ⇌ CCOC(=O)c1cccc(Br)c1 + O[N+](=O)[O-]", "reaction_enthalpy_kj_per_mol": 118.1, "delta_g_kj_per_mol": 111.9, "log10_k": -19.6}
{"reaction": "CCO + O=C(O)c1cccc(Br)c1 ⇌ CCOC(=O)c1cccc(Br)c1 + O", "reaction_enthalpy_kj_per_mol": -21.6, "delta_g_kj_per_mol": -15.7, "log10_k": 2.8}
{"reaction": "O=C(OCCCl)c1cccc(Br)c1 + Cl ⇌ CCOC(=O)c1cccc(Br)c1 + ClCl", "reaction_enthalpy_kj_per_mol": 111.8, "delta_g_kj_per_mol": 106.7, "log10_k": -18.7}
{"reaction": "CCOC(=O)c1cccc(Cl)c1 + Br ⇌ CCOC(=O)c1cccc(Br)c1 + Cl", "reaction_enthalpy_kj_per_mol": -4.5, "delta_g_kj_per_mol": -4.3, "log10_k": 0.8}
{"reaction": "CCOC(=O)c1ccc(Cl)c(Br)c1 + Cl ⇌ CCOC(=O)c1cccc(Br)c1 + ClCl", "reaction_enthalpy_kj_per_mol": 113.9, "delta_g_kj_per_mol": 111.2, "log10_k": -19.5}
{"reaction": "CCOC(=O)c1cccc(Br)c1[N+](=O)[O-] + O ⇌ CCOC(=O)c1cccc(Br)c1 + O[N+](=O)[O-]", "reaction_enthalpy_kj_per_mol": 84.4, "delta_g_kj_per_mol": 77.9, "log10_k": -13.7}